A relaxed molecule: calculated positions (Å); atoms in the order of the SMILES, hydrogens last

{"atoms": ["C", "S", "O", "C", "O", "C", "C", "C", "C", "C", "C", "F", "C", "C", "H", "H", "H", "H", "H", "H", "H", "H", "H", "H", "H"],
 "positions": [[0.68, 3.65, -0.83], [0.22, 2.47, -2.09], [-1.03, 3.0, -2.72], [-0.46, 1.19, -0.95], [-1.65, 1.72, -0.43], [-0.65, -0.06, -1.74], [-0.44, -1.3, -1.27], [-0.05, -1.67, 0.1], [0.84, -2.73, 0.29], [1.24, -3.12, 1.57], [0.72, -2.43, 2.65], [1.1, -2.79, 3.89], [-0.18, -1.39, 2.5], [-0.57, -1.02, 1.22], [1.56, 3.27, -0.3], [0.93, 4.57, -1.34], [-0.16, 3.79, -0.15], [0.25, 1.05, -0.13], [-2.07, 2.2, -1.17], [-0.98, 0.06, -2.77], [-0.56, -2.13, -1.96], [1.23, -3.26, -0.57], [1.93, -3.93, 1.72], [-0.58, -0.9, 3.38], [-1.3, -0.23, 1.1]]}

Bonds of each atom but hydrogen, with their lengths:
C1: S2 1.79, H15 1.10, H16 1.08, H17 1.09
S2: C1 1.79, O3 1.50, C4 1.84
O3: S2 1.50
C4: S2 1.84, O5 1.40, C6 1.49, H18 1.09
O5: C4 1.40, H19 0.98
C6: C4 1.49, C7 1.34, H20 1.09
C7: C6 1.34, C8 1.47, H21 1.09
C8: C7 1.47, C9 1.40, C14 1.40
C9: C8 1.40, C10 1.40, H22 1.08
C10: C9 1.40, C11 1.38, H23 1.07
C11: C10 1.38, F12 1.35, C13 1.38
F12: C11 1.35
C13: C11 1.38, C14 1.39, H24 1.08
C14: C8 1.40, C13 1.39, H25 1.08

Double bonds: S2=O3, C6=C7
Aromatic bonds: C8:C9, C8:C14, C9:C10, C10:C11, C11:C13, C13:C14

SMILES: C[S@](=O)[C@@H](O)/C=C\c1ccc(F)cc1